**Vibrations (computed, gas phase, harmonic)**

COC(=O)[C@@H]1C[C@@H](S(N)(=O)=O)N[C@H]1Br, C6H11BrN2O4S

Frequencies (harmonic, cm-1): 22, 34, 53, 83, 109, 128, 154, 169, 204, 217, 246, 277, 286, 304, 356, 379, 425, 451, 504, 517, 564, 580, 606, 632, 703, 753, 793, 826, 877, 908, 960, 998, 1017, 1035, 1058, 1093, 1135, 1154, 1186, 1187, 1210, 1219, 1247, 1261, 1269, 1296, 1314, 1329, 1359, 1393, 1401, 1469, 1480, 1498, 1500, 1508, 1579, 1798, 3069, 3079, 3098, 3107, 3152, 3154, 3156, 3186, 3518, 3594, 3642
Zero-point energy: 502 kJ/mol
Entropy at 298.15 K (vibrations below 60 cm^-1 counted as 60): 518.3 J/(mol K)
Rotational constants (GHz): 0.685, 0.345, 0.256

COC(=O)[C@@H]1C[C@H](S(N)(=O)=O)N[C@@H]1Br, C6H11BrN2O4S

Frequencies (harmonic, cm-1): 29, 50, 59, 76, 84, 142, 151, 169, 182, 232, 241, 258, 292, 322, 372, 375, 403, 446, 451, 487, 511, 565, 584, 606, 674, 767, 790, 820, 887, 917, 968, 986, 1025, 1060, 1065, 1074, 1106, 1151, 1176, 1186, 1210, 1220, 1243, 1257, 1280, 1300, 1307, 1344, 1363, 1402, 1407, 1463, 1481, 1497, 1502, 1507, 1581, 1806, 3051, 3055, 3067, 3099, 3152, 3160, 3177, 3184, 3557, 3594, 3685
Zero-point energy: 501 kJ/mol
Entropy at 298.15 K (vibrations below 60 cm^-1 counted as 60): 522.3 J/(mol K)
Rotational constants (GHz): 0.876, 0.317, 0.277

COC(=O)[C@@H]1C[C@@H](S)[C@@H](F)[C@@H](C(C)=O)C1, C10H15FO3S

Frequencies (harmonic, cm-1): 27, 42, 60, 92, 94, 128, 152, 165, 175, 196, 214, 223, 251, 262, 304, 320, 354, 360, 422, 454, 514, 562, 586, 614, 634, 675, 757, 788, 835, 868, 880, 916, 926, 944, 984, 988, 1017, 1036, 1050, 1057, 1118, 1153, 1158, 1185, 1186, 1216, 1233, 1239, 1251, 1268, 1299, 1301, 1332, 1339, 1364, 1370, 1392, 1396, 1400, 1416, 1472, 1479, 1481, 1486, 1497, 1503, 1509, 1767, 1787, 2706, 3042, 3046, 3048, 3058, 3068, 3068, 3082, 3101, 3116, 3120, 3124, 3151, 3166, 3184
Zero-point energy: 638 kJ/mol
Entropy at 298.15 K (vibrations below 60 cm^-1 counted as 60): 533.2 J/(mol K)
Rotational constants (GHz): 0.569, 0.465, 0.301

COC(=O)[C@@H]1C[C@H](S)[C@@H](F)[C@H](C(C)=O)C1, C10H15FO3S

Frequencies (harmonic, cm-1): 26, 34, 70, 79, 89, 124, 129, 154, 165, 180, 213, 241, 245, 268, 280, 301, 335, 357, 375, 430, 470, 518, 542, 602, 614, 712, 781, 798, 855, 864, 889, 893, 954, 972, 984, 1021, 1043, 1054, 1073, 1118, 1125, 1145, 1150, 1177, 1186, 1192, 1206, 1223, 1247, 1277, 1297, 1310, 1340, 1345, 1359, 1377, 1386, 1400, 1407, 1416, 1473, 1480, 1484, 1494, 1497, 1508, 1509, 1776, 1796, 2714, 3039, 3041, 3042, 3048, 3052, 3057, 3067, 3076, 3104, 3108, 3111, 3150, 3167, 3181
Zero-point energy: 636 kJ/mol
Entropy at 298.15 K (vibrations below 60 cm^-1 counted as 60): 541.3 J/(mol K)
Rotational constants (GHz): 0.623, 0.363, 0.249

COC(=O)[C@H]1C[C@@H](S)[C@@H](F)[C@H](C(C)=O)C1, C10H15FO3S

Frequencies (harmonic, cm-1): 22, 50, 59, 96, 105, 114, 147, 150, 167, 183, 199, 251, 256, 285, 311, 319, 342, 356, 398, 426, 482, 536, 562, 628, 675, 710, 747, 796, 813, 872, 881, 920, 935, 957, 980, 992, 1008, 1028, 1060, 1075, 1119, 1147, 1160, 1176, 1186, 1203, 1215, 1228, 1267, 1273, 1287, 1322, 1328, 1348, 1354, 1375, 1386, 1395, 1406, 1419, 1472, 1480, 1485, 1492, 1497, 1507, 1508, 1760, 1791, 2708, 3019, 3030, 3044, 3046, 3067, 3075, 3080, 3114, 3116, 3119, 3122, 3150, 3164, 3182
Zero-point energy: 637 kJ/mol
Entropy at 298.15 K (vibrations below 60 cm^-1 counted as 60): 535.5 J/(mol K)
Rotational constants (GHz): 0.616, 0.393, 0.294